Vibrations (computed, isolated molecules, harmonic)

CN(C)CC(=O)NCC=O, C6H12N2O2:

Frequencies (harmonic, cm-1): 26, 69, 81, 91, 148, 198, 224, 255, 265, 273, 360, 383, 398, 500, 578, 658, 682, 703, 732, 890, 924, 1002, 1005, 1071, 1079, 1096, 1124, 1172, 1193, 1210, 1238, 1251, 1307, 1313, 1372, 1390, 1414, 1446, 1466, 1485, 1488, 1494, 1506, 1509, 1520, 1551, 1742, 1787, 2957, 2961, 2963, 2990, 3020, 3044, 3080, 3082, 3084, 3128, 3130, 3584
Zero-point energy: 488.6 kJ/mol
Entropy at 298.15 K (vibrations below 60 cm^-1 counted as 60): 441.5 J/(mol K)
Rotational constants (GHz): 1.835, 0.803, 0.626

C[C@H](CCC1CCCC1)c1ccccc1, C15H22:

Frequencies (harmonic, cm-1): 7, 29, 33, 39, 89, 100, 164, 188, 217, 224, 247, 265, 355, 364, 411, 440, 496, 545, 564, 591, 627, 629, 712, 748, 764, 776, 792, 833, 858, 884, 906, 922, 925, 942, 966, 983, 986, 998, 1003, 1015, 1025, 1050, 1058, 1063, 1086, 1092, 1117, 1127, 1156, 1170, 1175, 1199, 1213, 1221, 1232, 1255, 1267, 1285, 1298, 1307, 1325, 1330, 1334, 1344, 1349, 1352, 1366, 1388, 1392, 1408, 1416, 1484, 1487, 1489, 1497, 1500, 1502, 1503, 1506, 1525, 1533, 1631, 1652, 2991, 3006, 3016, 3021, 3022, 3027, 3032, 3045, 3048, 3062, 3068, 3086, 3092, 3099, 3107, 3114, 3115, 3168, 3170, 3185, 3193, 3206
Zero-point energy: 880.6 kJ/mol
Entropy at 298.15 K (vibrations below 60 cm^-1 counted as 60): 513.6 J/(mol K)
Rotational constants (GHz): 0.970, 0.292, 0.265

Clc1ccc(/C=C/C=C/C=C/c2ccco2)cc1, C16H13ClO:

Frequencies (harmonic, cm-1): 17, 24, 28, 51, 80, 104, 128, 173, 175, 188, 234, 278, 302, 356, 367, 369, 394, 414, 478, 490, 516, 588, 603, 643, 678, 699, 718, 747, 772, 801, 817, 833, 844, 857, 873, 879, 898, 899, 938, 947, 962, 979, 982, 1023, 1032, 1032, 1102, 1120, 1124, 1163, 1167, 1188, 1198, 1208, 1238, 1249, 1281, 1299, 1311, 1319, 1325, 1327, 1339, 1375, 1427, 1437, 1523, 1531, 1592, 1611, 1638, 1654, 1658, 1685, 3139, 3142, 3144, 3158, 3166, 3174, 3181, 3194, 3212, 3213, 3258, 3269, 3292
Zero-point energy: 633.1 kJ/mol
Entropy at 298.15 K (vibrations below 60 cm^-1 counted as 60): 543.3 J/(mol K)
Rotational constants (GHz): 2.732, 0.072, 0.070